Calculated conformers of C(=N\[C@@H]1C[C@@H]2CCC[C@H]2O1)/C1CCC1 (gas phase, atoms numbered as in the SMILES, hydrogens last, ±0.004 eV)

| conformer | shape | relative energy (eV) |
| --- | --- | --- |
| 1 | C1-N2-C3-C4 122°; N2-C1-C11-C12 5° | 0.000 |
| 2 | C1-N2-C3-C4 122°; N2-C1-C11-C12 6° | 0.011 |
| 3 | C1-N2-C3-C4 122°; N2-C1-C11-C12 -5° | 0.016 |
| 4 | C1-N2-C3-C4 121°; N2-C1-C11-C12 131° | 0.035 |
| 5 | C1-N2-C3-C4 -117°; N2-C1-C11-C12 -106° | 0.059 |